## (CaO)3 clusters (machine-learned potential, ±0.05 eV), computed

| isomer | shape | neighbours per atom | relative energy (eV) |
| --- | --- | --- | --- |
| A | flat | 2.0 | 0.0 |
| B | flat | 2.3 | 0.1 |
| C | long | 2.7 | 0.7 |
| D | long | 2.7 | 2.7 |
| E | long | 2.3 | 2.8 |
| F | flat | 2.0 | 2.8 |
| G | flat | 2.0 | 3.0 |

Isomer A (Å):
6
Ca3O3
O       1.302      0.164     -2.374
Ca      1.533     -0.765      1.605
O       1.916     -2.177      0.172
Ca      1.812     -1.742     -1.827
O       1.032      1.123      0.987
Ca      0.903      1.624     -0.995

Neighbours:
Ca: 3 with 2 O
O: 3 with 2 Ca

Isomer B (Å):
O (-1.90, 2.23, -0.98); O (0.45, 0.43, -0.85); O (1.79, 2.23, 1.09); Ca (-0.13, 2.49, 0.20); Ca (-1.40, 0.52, -1.83); Ca (2.25, 0.52, 0.21)

Neighbours:
Ca: 2 with 2 O, 1 with 3 O
O: 2 with 2 Ca, 1 with 3 Ca

Isomer C (Å):
6
Ca3O3
Ca     -1.332      0.780      1.257
O      -2.634      0.814      3.165
Ca     -1.269     -0.237      4.243
O      -1.368      2.794      1.139
Ca     -1.335      2.725      3.156
O       0.026      0.859      3.124

Neighbours:
Ca: 2 with 3 O, 1 with 2 O
O: 2 with 3 Ca, 1 with 2 Ca

* * *

## (NaH)5 clusters (machine-learned potential, ±0.05 eV)

isomer: A, B, C, D, E
shape: compact, compact, flat, flat, long
neighbours per atom: 2.8, 2.6, 2.0, 2.2, 2.8
relative energy (eV): 0.0, 0.1, 0.2, 0.3, 0.8

Isomer A (Å):
atom,x,y,z
Na,-2.971,0.148,0.056
H,-1.124,-0.176,1.162
H,-2.779,-1.745,-1.052
Na,-0.885,-2.026,-0.009
H,-1.941,1.186,-1.590
Na,-0.083,0.789,-0.520
Na,0.786,-1.521,-3.305
Na,-2.275,-0.601,-2.927
H,-0.889,-1.254,-4.379
H,0.768,-1.153,-1.246

Neighbours:
H: 4 with 3 Na, 1 with 2 Na
Na: 4 with 3 H, 1 with 2 H

Isomer B (Å):
10
H5Na5
H       0.184      0.329     -3.226
Na     -1.888     -0.323     -3.395
Na     -2.962      0.381     -0.638
H      -1.999     -1.327     -1.504
H      -0.073      4.008     -2.215
H      -1.183      1.268      0.246
Na     -0.162      2.420     -3.501
H      -2.580      1.628     -2.493
Na     -1.352      3.120     -0.861
Na     -0.085     -0.173     -1.058

Neighbours:
H: 3 with 3 Na, 2 with 2 Na
Na: 3 with 3 H, 2 with 2 H

Isomer C (Å):
H -3.159 0.111 0.486
Na -2.678 2.074 0.544
Na 1.575 -2.118 -0.208
Na 0.656 3.767 0.215
H 2.533 3.032 0.043
Na 3.332 1.180 -0.108
H -0.382 -2.600 -0.075
Na -2.112 -1.596 0.209
H -1.346 3.590 0.433
H 3.130 -0.828 -0.235

Neighbours:
H: 5 with 2 Na
Na: 5 with 2 H